## Enthalpies of isomers of C15H29N3O, computed (gas phase, 298.15 K, from a machine-learned potential, ±0.013 eV)

isomer,ΔH relative to the lowest isomer listed (eV)
C=C[C@H](N[C@@H]1CCC[C@H](COCC)N1)[C@@H]1CCCN1,0.000
C=C[C@H](N[C@H]1CCC[C@H](COCC)N1)[C@H]1CCCN1,0.105
C=C[C@H](N[C@H]1CCC[C@@H](COCC)N1)[C@H]1CCCN1,0.121
C=C[C@H](N[C@H]1CCC[C@H](COCC)N1)[C@@H]1CCCN1,0.125